Conformers, computed (isolated molecules, atoms numbered as in the SMILES, hydrogens last, ±0.004 eV):

C[C@](CCN)(CNO)[C@@H]1NCC[C@H]1C(=O)O:

conformer	shape	relative energy (eV)
1	C1-C2-C3-C4 -178°; C2-C3-C4-N5 -173°; C3-C4-N5-H24 -64°; C1-C2-C6-N7 -53°; C2-C6-N7-O8 -175°; hydrogen bond N7-H···N10 2.20 Å	0.000
2	C1-C2-C3-C4 -60°; C2-C3-C4-N5 179°; C3-C4-N5-H24 64°; C1-C2-C6-N7 175°; C2-C6-N7-O8 163°; hydrogen bond O8-H···O15 2.09 Å	0.027
3	C1-C2-C3-C4 69°; C2-C3-C4-N5 98°; C3-C4-N5-H24 -48°; C1-C2-C6-N7 174°; C2-C6-N7-O8 -177°; hydrogen bond N5-H···N10 2.20 Å	0.048
4	C1-C2-C3-C4 -63°; C2-C3-C4-N5 -86°; C3-C4-N5-H24 63°; C1-C2-C6-N7 175°; C2-C6-N7-O8 77°; hydrogen bond O8-H···N10 1.80 Å	0.066
5	C1-C2-C3-C4 -58°; C2-C3-C4-N5 179°; C3-C4-N5-H24 67°; C1-C2-C6-N7 -66°; C2-C6-N7-O8 94°	0.071

C[C@](CCN)(CNO)[C@@H]1NCC[C@@H]1C(=O)O:

conformer	shape	relative energy (eV)
1	C1-C2-C3-C4 -178°; C2-C3-C4-N5 -172°; C3-C4-N5-H24 -61°; C1-C2-C6-N7 -56°; C2-C6-N7-O8 -78°; hydrogen bond O8-H···N10 1.80 Å	0.000
2	C1-C2-C3-C4 -58°; C2-C3-C4-N5 177°; C3-C4-N5-H24 61°; C1-C2-C6-N7 -53°; C2-C6-N7-O8 -174°; hydrogen bond N7-H···N10 2.16 Å	0.002
3	C1-C2-C3-C4 -53°; C2-C3-C4-N5 -177°; C3-C4-N5-H24 67°; C1-C2-C6-N7 -171°; C2-C6-N7-O8 -81°	0.048
4	C1-C2-C3-C4 -64°; C2-C3-C4-N5 179°; C3-C4-N5-H24 59°; C1-C2-C6-N7 175°; C2-C6-N7-O8 179°	0.053
5	C1-C2-C3-C4 34°; C2-C3-C4-N5 83°; C3-C4-N5-H24 54°; C1-C2-C6-N7 61°; C2-C6-N7-O8 104°; hydrogen bond O16-H···N5 1.73 Å	0.068

C[Si](C)(C)N(C(=O)C1CCCC1)c1ccccc1:

conformer	shape	relative energy (eV)
1	C1-Si2-N5-C6 180°; Si2-N5-C6-O7 0°; N5-C6-C8-C9 152°; Si2-N5-C13-C14 85°	0.000
2	C1-Si2-N5-C6 -179°; Si2-N5-C6-O7 -2°; N5-C6-C8-C9 -91°; Si2-N5-C13-C14 89°	0.002
3	C1-Si2-N5-C6 62°; Si2-N5-C6-O7 1°; N5-C6-C8-C9 99°; Si2-N5-C13-C14 -90°	0.014

CCC(=O)OCC(C)(C)C:

conformer	shape	relative energy (eV)
1	C1-C2-C3-O4 -1°; C2-C3-O5-C6 -180°; C3-O5-C6-C7 -180°; O5-C6-C7-C8 -180°	0.000
2	C1-C2-C3-O4 1°; C2-C3-O5-C6 -179°; C3-O5-C6-C7 106°; O5-C6-C7-C8 179°	0.013
3	C1-C2-C3-O4 -104°; C2-C3-O5-C6 -177°; C3-O5-C6-C7 178°; O5-C6-C7-C8 60°	0.034
4	C1-C2-C3-O4 -130°; C2-C3-O5-C6 180°; C3-O5-C6-C7 177°; O5-C6-C7-C8 -61°	0.037
5	C1-C2-C3-O4 -100°; C2-C3-O5-C6 -177°; C3-O5-C6-C7 105°; O5-C6-C7-C8 178°	0.039

C[C@H]1CO[C@](NS(=O)(=O)c2ccccc2)(OC(F)(F)F)CC[C@H]1F:

conformer	shape	relative energy (eV)
1	O4-C5-N6-S7 176°; C5-N6-S7-O8 171°; N6-S7-C10-C11 -100°; O4-C5-O16-C17 -74°; C5-O16-C17-F18 -67°	0.000
2	O4-C5-N6-S7 -55°; C5-N6-S7-O8 -170°; N6-S7-C10-C11 -104°; O4-C5-O16-C17 -8°; C5-O16-C17-F18 -62°	0.028
3	O4-C5-N6-S7 171°; C5-N6-S7-O8 21°; N6-S7-C10-C11 122°; O4-C5-O16-C17 -73°; C5-O16-C17-F18 -68°	0.047
4	O4-C5-N6-S7 100°; C5-N6-S7-O8 -163°; N6-S7-C10-C11 -114°; O4-C5-O16-C17 -166°; C5-O16-C17-F18 -164°	0.051
5	O4-C5-N6-S7 179°; C5-N6-S7-O8 174°; N6-S7-C10-C11 -100°; O4-C5-O16-C17 39°; C5-O16-C17-F18 -82°	0.084